**Isomers, computed (isolated molecules, 298.15 K)**

**C13H13ClO2 (±1.1 kJ/mol)**

isomer: enthalpy above the lowest of these (kJ/mol)
C=C(CO/C=C\[C@@H]1CO1)c1ccc(Cl)cc1: 0
C=C(CO/C=C/[C@@H]1CO1)c1ccc(Cl)cc1: 5

**C11H15NO2 (±3 kJ/mol)**

C[C@@H](N)C(=O)OCCc1ccccc1: 0
COCN(C)C(=O)Cc1ccccc1: 61
CC(=O)CCN(C)/C=C/c1ccco1: 165

**C9H13N (±0.8 kJ/mol)**

C=C[C@@H]1CC[C@@H](CC#N)C1: 0
C=C[C@@H]1CC[C@H](CC#N)C1: 0

**C12H23O2P (±1 kJ/mol)**

CO[C@@]1(P(C)C)CCCCCC[C@@H]1C=O: 0
CO[C@@]1(P(C)C)CCCCCC[C@H]1C=O: 8

**C11H14FN (±2 kJ/mol)**

C[C@@H]1c2c(F)cccc2C[C@H]1CN: 0
C=C(C)[C@@H](F)Cc1ccc(N)cc1: 44
F[C@@H]1CCN(Cc2ccccc2)C1: 53
CC/C(Cc1ccc(F)cc1)=N\C: 66
C/C(=C\c1ccc(F)cc1)N(C)C: 100
CN(C)C/C=C/c1ccc(F)cc1: 116
Cc1ccc(CN(C)/C=C/F)cc1: 120

**C7H8N2O2S (±0.9 kJ/mol)**

CC(=O)Nc1sccc1/C=N/O: 0
CC(=O)Nc1sccc1/C=N\O: 17

**C14H14BrN5OS (±1.3 kJ/mol)**

Br[C@@]1(/C=N/c2nnncc2OCc2ccccc2)CSCN1: 0
Br[C@@]1(/C=N\c2nnncc2OCc2ccccc2)CSCN1: 16

**C12H16 (±0.9 kJ/mol)**

C=CC/C=C/C=C/C=C/CC=C: 0
C=CC\C=C/C=C/C=C/CC=C: 5
C=CC/C=C/C=C\C=C\CC=C: 5
C=CC\C=C/C=C/C=C\CC=C: 10